# Enthalpies of homolysis (computed, gas phase, 298.15 K, ±0.5 kcal/mol)

## CP(C)CC(CO)C1CCC1

bond: radicals formed | enthalpy of homolysis (kcal/mol)
O-H: CP(C)CC(C[O])C1CCC1 + [H] | 104.3
C-H: CP(C)CC(CO)C1C[CH]C1 + [H] | 99.4
C-H: CP(C)CC(CO)C1[CH]CC1 + [H] | 99.1
C-H: [CH2]P(C)CC(CO)C1CCC1 + [H] | 98.7
C-H: CP(C)CC(CO)[C]1CCC1 + [H] | 97.5
C-H: CP(C)C[C](CO)C1CCC1 + [H] | 96.0
C-H: CP(C)CC([CH]O)C1CCC1 + [H] | 95.5
C-H: CP(C)[CH]C(CO)C1CCC1 + [H] | 94.9
C-O: [CH2]C(CP(C)C)C1CCC1 + [OH] | 94.3
C-C: CP(C)C[CH]CO + [CH]1CCC1 | 87.2
C-C: CP(C)C[CH]C1CCC1 + [CH2]O | 83.3
C-C: [CH2]P(C)C + OC[CH]C1CCC1 | 83.2
C-P: [CH3] + C[P]CC(CO)C1CCC1 | 74.0
C-P: C[P]C + [CH2]C(CO)C1CCC1 | 72.7

## CS(=O)(=O)C(CO)CBr

O-H: CS(=O)(=O)C(C[O])CBr + [H] | 106.6
C-H: [CH2]S(=O)(=O)C(CO)CBr + [H] | 104.4
C-H: CS(=O)(=O)C([CH]Br)CO + [H] | 97.1
C-H: CS(=O)(=O)[C](CO)CBr + [H] | 95.8
C-H: CS(=O)(=O)C([CH]O)CBr + [H] | 94.8
C-O: [CH2]C(CBr)S(C)(=O)=O + [OH] | 94.8
C-C: CS(=O)(=O)[CH]CO + [CH2]Br | 89.1
C-C: CS(=O)(=O)[CH]CBr + [CH2]O | 86.1
C-S: [CH3] + O=[S](=O)C(CO)CBr | 71.7
C-Br: [CH2]C(CO)S(C)(=O)=O + [Br] | 68.6
C-S: C[S](=O)=O + OC[CH]CBr | 67.4

## CS(=O)(=O)C(CO)CO

O-H: CS(=O)(=O)C(C[O])CO + [H] | 108.1
C-H: [CH2]S(=O)(=O)C(CO)CO + [H] | 104.5
C-H: CS(=O)(=O)[C](CO)CO + [H] | 98.8
C-O: [CH2]C(CO)S(C)(=O)=O + [OH] | 94.4
C-H: CS(=O)(=O)C([CH]O)CO + [H] | 94.0
C-C: CS(=O)(=O)[CH]CO + [CH2]O | 88.6
C-S: C[S](=O)=O + OC[CH]CO | 74.0
C-S: [CH3] + O=[S](=O)C(CO)CO | 72.7

## CS(=O)(=O)C(CO)Cc1ccc(Cl)cc1

C-H: CS(=O)(=O)C(CO)Cc1c[c]c(Cl)cc1 + [H] | 114.3
C-H: CS(=O)(=O)C(CO)Cc1[c]cc(Cl)cc1 + [H] | 113.3
O-H: CS(=O)(=O)C(C[O])Cc1ccc(Cl)cc1 + [H] | 107.5
C-H: [CH2]S(=O)(=O)C(CO)Cc1ccc(Cl)cc1 + [H] | 104.3
C-C: [CH2]C(CO)S(C)(=O)=O + Clc1cc[c]cc1 | 103.7
C-H: CS(=O)(=O)[C](CO)Cc1ccc(Cl)cc1 + [H] | 97.7
C-Cl: CS(=O)(=O)C(CO)Cc1cc[c]cc1 + [Cl] | 96.6
C-O: [CH2]C(Cc1ccc(Cl)cc1)S(C)(=O)=O + [OH] | 96.0
C-H: CS(=O)(=O)C([CH]O)Cc1ccc(Cl)cc1 + [H] | 92.8
C-H: CS(=O)(=O)C([CH]c1ccc(Cl)cc1)CO + [H] | 90.7
C-C: CS(=O)(=O)[CH]Cc1ccc(Cl)cc1 + [CH2]O | 88.6
C-C: CS(=O)(=O)[CH]CO + [CH2]c1ccc(Cl)cc1 | 79.2
C-S: C[S](=O)=O + OC[CH]Cc1ccc(Cl)cc1 | 73.7
C-S: [CH3] + O=[S](=O)C(CO)Cc1ccc(Cl)cc1 | 71.3

## CSC(C)CO

O-H: CSC(C)C[O] + [H] | 106.3
C-H: [CH2]C(CO)SC + [H] | 100.4
C-O: [CH2]C(C)SC + [OH] | 94.8
C-H: [CH2]SC(C)CO + [H] | 93.9
C-H: CS[C](C)CO + [H] | 93.6
C-H: CSC(C)[CH]O + [H] | 93.2
C-C: CS[CH]CO + [CH3] | 83.8
C-C: C[CH]SC + [CH2]O | 81.0
C-S: C[S] + C[CH]CO | 73.8
C-S: [CH3] + CC([S])CO | 73.7

## CSC(CO)CC(F)(F)F

C-F: CSC(CO)C[C](F)F + [F] | 126.4
O-H: CSC(C[O])CC(F)(F)F + [H] | 105.5
C-H: CSC([CH]C(F)(F)F)CO + [H] | 100.1
C-C: [CH2]C(CO)SC + F[C](F)F | 97.7
C-H: [CH2]SC(CO)CC(F)(F)F + [H] | 94.2
C-O: [CH2]C(CC(F)(F)F)SC + [OH] | 94.1
C-H: CSC([CH]O)CC(F)(F)F + [H] | 93.1
C-H: CS[C](CO)CC(F)(F)F + [H] | 91.7
C-C: CS[CH]CO + [CH2]C(F)(F)F | 84.4
C-C: CS[CH]CC(F)(F)F + [CH2]O | 78.8
C-S: [CH3] + OCC([S])CC(F)(F)F | 74.1
C-S: C[S] + OC[CH]CC(F)(F)F | 72.0